Bond lengths and angles (calculated, gas phase, atoms numbered as in the SMILES, hydrogens last):

**Cc1ccc([C@H]2CC[C@@H](C(N)=O)C2=O)cc1**

bond,length (Å)
C1-C2,1.503
C2:C3,1.396
C3:C4,1.387
C4:C5,1.396
C5-C6,1.501
C6-C7,1.534
C7-C8,1.532
C8-C9,1.523
C9-C10,1.534
C10-N11,1.357
C10=O12,1.214
C9-C13,1.529
C13=O14,1.207
C5:C15,1.391
C15:C16,1.392
C16:C2,1.392
C13-C6,1.529
C1-H17,1.088
C1-H18,1.091
C1-H19,1.089
C3-H20,1.083
C4-H21,1.084
C6-H22,1.096
C7-H23,1.088
C7-H24,1.091
C8-H25,1.086
C8-H26,1.091
C9-H27,1.090
N11-H28,1.007
N11-H29,1.004
C15-H30,1.083
C16-H31,1.083

angle,value (degrees)
C1-C2-C3,120.8
C1-C2-C16,121.1
C3-C2-C16,118.1
C2-C3-C4,121.1
C3-C4-C5,120.7
C4-C5-C6,120.4
C4-C5-C15,118.3
C6-C5-C15,121.3
C5-C6-C7,116.5
C5-C6-C13,113.5
C7-C6-C13,103.1
C6-C7-C8,104.4
C7-C8-C9,103.8
C8-C9-C10,112.5

**C[C@H]1CCc2cccc(CO)c2C1**

bond,length (Å)
C1-C2,1.520
C2-C3,1.521
C3-C4,1.520
C4-C5,1.510
C5:C6,1.398
C6:C7,1.384
C7:C8,1.391
C8:C9,1.390
C9-C10,1.504
C10-O11,1.425
C9:C12,1.409
C12-C13,1.511
C13-C2,1.524
C12:C5,1.399
C1-H14,1.091
C1-H15,1.090
C1-H16,1.090
C2-H17,1.096
C3-H18,1.092
C3-H19,1.095
C4-H20,1.094
C4-H21,1.091
C6-H22,1.083
C7-H23,1.081
C8-H24,1.083
C10-H25,1.093
C10-H26,1.089
O11-H27,0.960
C13-H28,1.094
C13-H29,1.092

angle,value (degrees)
C1-C2-C3,112.1
C1-C2-C13,110.7
C3-C2-C13,109.0
C2-C3-C4,110.0
C3-C4-C5,112.8
C4-C5-C6,118.7
C4-C5-C12,121.6
C6-C5-C12,119.7
C5-C6-C7,121.2
C6-C7-C8,119.2
C7-C8-C9,120.7
C8-C9-C10,118.8
C8-C9-C12,120.2
C10-C9-C12,121.1